Interaction energies, calculated (isolated molecules, molecules kept rigid in the shapes that they have in contact, zero with the same shapes far apart, machine-learned potential, ±0.1 kcal/mol):

**C[C@@H](S)C(=O)O and Fc1ccccc1 (fluorobenzene), H···C**

{"distance_angstrom": 1.99, "energy_kcal_per_mol": -2.4}
{"distance_angstrom": 2.19, "energy_kcal_per_mol": -4.3}
{"distance_angstrom": 2.39, "energy_kcal_per_mol": -4.7}
{"distance_angstrom": 2.59, "energy_kcal_per_mol": -4.5}
{"distance_angstrom": 2.79, "energy_kcal_per_mol": -4.0}
{"distance_angstrom": 3.09, "energy_kcal_per_mol": -3.1}
{"distance_angstrom": 3.39, "energy_kcal_per_mol": -2.4}
{"distance_angstrom": 3.89, "energy_kcal_per_mol": -1.5}
{"distance_angstrom": 4.39, "energy_kcal_per_mol": -1.0}
{"distance_angstrom": 5.39, "energy_kcal_per_mol": -0.4}
{"distance_angstrom": 6.39, "energy_kcal_per_mol": -0.2}
{"distance_angstrom": 8.39, "energy_kcal_per_mol": -0.1}

**OCCCCl and Fc1ccccc1 (fluorobenzene), Cl···C**

{"distance_angstrom": 3.20, "energy_kcal_per_mol": -2.6}
{"distance_angstrom": 3.40, "energy_kcal_per_mol": -4.6}
{"distance_angstrom": 3.60, "energy_kcal_per_mol": -5.0}
{"distance_angstrom": 3.80, "energy_kcal_per_mol": -4.7}
{"distance_angstrom": 4.00, "energy_kcal_per_mol": -4.2}
{"distance_angstrom": 4.30, "energy_kcal_per_mol": -3.2}
{"distance_angstrom": 4.60, "energy_kcal_per_mol": -2.4}
{"distance_angstrom": 5.10, "energy_kcal_per_mol": -1.5}
{"distance_angstrom": 5.60, "energy_kcal_per_mol": -0.9}
{"distance_angstrom": 6.60, "energy_kcal_per_mol": -0.4}
{"distance_angstrom": 7.60, "energy_kcal_per_mol": -0.2}
{"distance_angstrom": 9.60, "energy_kcal_per_mol": -0.1}